## Reaction enthalpies from bond strengths, calculated (isolated molecules, 298.15 K, bond dissociation enthalpies in kJ/mol, ±2 kJ/mol)

CCC1COC(C(C)=O)C1 + ClCl (chlorine) -> Cl (hydrogen chloride) + CCC1(Cl)COC(C(C)=O)C1; broken H-C in CCC1COC(C(C)=O)C1 405, Cl-Cl in ClCl (chlorine) 242; formed H-Cl in Cl (hydrogen chloride) 431, C-Cl in CCC1(Cl)COC(C(C)=O)C1 354; ΔH 647 - 785 = -138 kJ/mol

CCC1COC(C)C1 + BrBr (bromine) -> CCBr (bromoethane) + CC1CC(Br)CO1; broken C-C in CCC1COC(C)C1 362, Br-Br in BrBr (bromine) 192; formed C-Br in CCBr (bromoethane) 296, C-Br in CC1CC(Br)CO1 287; ΔH 554 - 583 = -29 kJ/mol

CCC1COC(Cc2ccccc2)C1 + F (hydrogen fluoride) -> FC1COC(Cc2ccccc2)C1 + CC (ethane); broken C-C in CCC1COC(Cc2ccccc2)C1 366, F-H in F (hydrogen fluoride) 570; formed C-F in FC1COC(Cc2ccccc2)C1 473, C-H in CC (ethane) 423; ΔH 936 - 896 = 40 kJ/mol